**Tautomers, calculated (gas phase, 298.15 K, ±3 kJ/mol)**

tautomer A: tautomer B, ΔH (A to B) (kJ/mol), ΔG (A to B) (kJ/mol)
- NC(=O)C(F)NC(=O)c1ccccc1: NC(O)=C(F)N=C(O)c1ccccc1, 132, 133
- NC(=O)C(F)NC(=O)c1ccccc1: NC(=O)C(F)N=C(O)c1ccccc1, 32, 36
- NC(=O)C(F)NC(=O)c1ccccc1: NC(O)=C(F)NC(=O)c1ccccc1, 105, 108
- NC(=O)C(F)NC(=O)c1ccccc1: N=C(O)C(F)N=C(O)c1ccccc1, 106, 109